Electron affinities of radicals, computed (gas phase, 298.15 K, machine-learned potential, ±0.6 kcal/mol):

| radical | anion | electron affinity (kcal/mol) |
| --- | --- | --- |
| CC(C)CC=CC(=O)[CH]c1ccccc1 | CC(C)CC=CC(=O)[CH-]c1ccccc1 | 51.4 |